Bond strengths (computed, isolated molecules, 298.15 K, machine-learned potential, ±0.6 kcal/mol)

CC(C)(C)CC(=O)Nc1cccc(N)c1

| bond | radicals formed | bond dissociation enthalpy (kcal/mol) |
| --- | --- | --- |
| C-H | CC(C)(C)CC(=O)Nc1[c]ccc(N)c1 + hydrogen atom, [H] | 114.1 |
| C-H | CC(C)(C)CC(=O)Nc1cc[c]c(N)c1 + hydrogen atom, [H] | 114.0 |
| C-H | CC(C)(C)CC(=O)Nc1[c]c(N)ccc1 + hydrogen atom, [H] | 113.6 |
| C-H | CC(C)(C)CC(=O)Nc1c[c]cc(N)c1 + hydrogen atom, [H] | 112.6 |
| C-N | CC(C)(C)CC([NH])=O + Nc1c[c]ccc1 | 110.7 |
| C-N | CC(C)(C)CC(=O)Nc1c[c]ccc1 + amino radical, [NH2] | 104.7 |
| C-H | [CH2]C(C)(C)CC(=O)Nc1cccc(N)c1 + hydrogen atom, [H] | 101.8 |
| N-H | CC(C)(C)CC(=O)[N]c1cccc(N)c1 + hydrogen atom, [H] | 96.6 |
| C-H | CC(C)(C)[CH]C(=O)Nc1cccc(N)c1 + hydrogen atom, [H] | 94.6 |
| N-H | CC(C)(C)CC(=O)Nc1cccc([NH])c1 + hydrogen atom, [H] | 91.5 |
| C-C | [CH2]C(C)(C)C + Nc1cccc(N[C]=O)c1 | 87.6 |
| C-C | methyl radical, [CH3] + C[C](C)CC(=O)Nc1cccc(N)c1 | 86.4 |
| C-N | CC(C)(C)C[C]=O + [NH]c1cccc(N)c1 | 83.3 |
| C-C | tert-butyl radical, C[C](C)C + [CH2]C(=O)Nc1cccc(N)c1 | 82.9 |

CC(C)(C)CC(=O)Nc1cccc(S(C)(=O)=O)c1

| bond | radicals formed | bond dissociation enthalpy (kcal/mol) |
| --- | --- | --- |
| C-H | CC(C)(C)CC(=O)Nc1cc[c]c(S(C)(=O)=O)c1 + hydrogen atom, [H] | 115.0 |
| C-H | CC(C)(C)CC(=O)Nc1[c]c(S(C)(=O)=O)ccc1 + hydrogen atom, [H] | 113.9 |
| C-H | CC(C)(C)CC(=O)Nc1[c]ccc(S(C)(=O)=O)c1 + hydrogen atom, [H] | 113.4 |
| C-H | CC(C)(C)CC(=O)Nc1c[c]cc(S(C)(=O)=O)c1 + hydrogen atom, [H] | 113.0 |
| C-N | CC(C)(C)CC([NH])=O + CS(=O)(=O)c1c[c]ccc1 | 111.1 |
| C-H | [CH2]S(=O)(=O)c1cccc(NC(=O)CC(C)(C)C)c1 + hydrogen atom, [H] | 104.3 |
| C-H | [CH2]C(C)(C)CC(=O)Nc1cccc(S(C)(=O)=O)c1 + hydrogen atom, [H] | 101.6 |
| N-H | CC(C)(C)CC(=O)[N]c1cccc(S(C)(=O)=O)c1 + hydrogen atom, [H] | 98.0 |
| C-H | CC(C)(C)[CH]C(=O)Nc1cccc(S(C)(=O)=O)c1 + hydrogen atom, [H] | 94.6 |
| C-C | [CH2]C(C)(C)C + CS(=O)(=O)c1cccc(N[C]=O)c1 | 88.6 |
| C-C | methyl radical, [CH3] + C[C](C)CC(=O)Nc1cccc(S(C)(=O)=O)c1 | 86.8 |
| C-N | CC(C)(C)C[C]=O + CS(=O)(=O)c1cccc([NH])c1 | 84.4 |
| C-C | tert-butyl radical, C[C](C)C + [CH2]C(=O)Nc1cccc(S(C)(=O)=O)c1 | 83.7 |
| C-S | CC(C)(C)CC(=O)Nc1c[c]ccc1 + C[S](=O)=O | 83.2 |
| C-S | CC(C)(C)CC(=O)Nc1cccc([S](=O)=O)c1 + methyl radical, [CH3] | 71.8 |

CC(C)(C)CC(=O)Nc1cccc([N+](=O)[O-])c1

| bond | radicals formed | bond dissociation enthalpy (kcal/mol) |
| --- | --- | --- |
| C-H | CC(C)(C)CC(=O)Nc1cc[c]c([N+](=O)[O-])c1 + hydrogen atom, [H] | 116.3 |
| C-H | CC(C)(C)CC(=O)Nc1[c]c([N+](=O)[O-])ccc1 + hydrogen atom, [H] | 115.9 |
| C-H | CC(C)(C)CC(=O)Nc1[c]ccc([N+](=O)[O-])c1 + hydrogen atom, [H] | 113.6 |
| C-H | CC(C)(C)CC(=O)Nc1c[c]cc([N+](=O)[O-])c1 + hydrogen atom, [H] | 113.3 |
| C-N | CC(C)(C)CC([NH])=O + O=[N+]([O-])c1c[c]ccc1 | 111.1 |
| C-H | [CH2]C(C)(C)CC(=O)Nc1cccc([N+](=O)[O-])c1 + hydrogen atom, [H] | 102.6 |
| N-H | CC(C)(C)CC(=O)[N]c1cccc([N+](=O)[O-])c1 + hydrogen atom, [H] | 99.1 |
| C-H | CC(C)(C)[CH]C(=O)Nc1cccc([N+](=O)[O-])c1 + hydrogen atom, [H] | 94.6 |
| C-C | [CH2]C(C)(C)C + O=[C]Nc1cccc([N+](=O)[O-])c1 | 88.8 |
| C-C | methyl radical, [CH3] + C[C](C)CC(=O)Nc1cccc([N+](=O)[O-])c1 | 86.8 |
| C-N | CC(C)(C)C[C]=O + [NH]c1cccc([N+](=O)[O-])c1 | 84.5 |
| C-C | tert-butyl radical, C[C](C)C + [CH2]C(=O)Nc1cccc([N+](=O)[O-])c1 | 83.1 |
| C-N | CC(C)(C)CC(=O)Nc1c[c]ccc1 + O=[N+][O-] | 73.6 |

CC(C)(C)c1cccc(NC(=O)CC#N)c1

| bond | radicals formed | bond dissociation enthalpy (kcal/mol) |
| --- | --- | --- |
| C-C | [CH2]C(=O)Nc1cccc(C(C)(C)C)c1 + [C]#N | 115.8 |
| C-H | CC(C)(C)c1cc[c]c(NC(=O)CC#N)c1 + hydrogen atom, [H] | 113.8 |
| C-N | CC(C)(C)c1c[c]ccc1 + N#CCC([NH])=O | 113.6 |
| C-H | CC(C)(C)c1c[c]cc(NC(=O)CC#N)c1 + hydrogen atom, [H] | 112.7 |
| C-H | CC(C)(C)c1[c]ccc(NC(=O)CC#N)c1 + hydrogen atom, [H] | 112.1 |
| C-H | CC(C)(C)c1[c]c(NC(=O)CC#N)ccc1 + hydrogen atom, [H] | 111.8 |
| C-H | [CH2]C(C)(C)c1cccc(NC(=O)CC#N)c1 + hydrogen atom, [H] | 102.6 |
| C-C | tert-butyl radical, C[C](C)C + N#CCC(=O)Nc1c[c]ccc1 | 99.0 |
| N-H | CC(C)(C)c1cccc([N]C(=O)CC#N)c1 + hydrogen atom, [H] | 97.4 |
| C-H | CC(C)(C)c1cccc(NC(=O)[CH]C#N)c1 + hydrogen atom, [H] | 91.0 |
| C-N | CC(C)(C)c1cccc([NH])c1 + N#CC[C]=O | 87.5 |
| C-C | CC(C)(C)c1cccc(N[C]=O)c1 + [CH2]C#N | 79.6 |
| C-C | methyl radical, [CH3] + C[C](C)c1cccc(NC(=O)CC#N)c1 | 76.0 |

CC(C)(C)c1cccc(NC(=O)CC(F)(F)F)c1

| bond | radicals formed | bond dissociation enthalpy (kcal/mol) |
| --- | --- | --- |
| C-F | CC(C)(C)c1cccc(NC(=O)C[C](F)F)c1 + fluorine atom, [F] | 126.3 |
| C-H | CC(C)(C)c1cc[c]c(NC(=O)CC(F)(F)F)c1 + hydrogen atom, [H] | 113.5 |
| C-H | CC(C)(C)c1c[c]cc(NC(=O)CC(F)(F)F)c1 + hydrogen atom, [H] | 112.7 |
| C-H | CC(C)(C)c1[c]ccc(NC(=O)CC(F)(F)F)c1 + hydrogen atom, [H] | 112.2 |
| C-H | CC(C)(C)c1[c]c(NC(=O)CC(F)(F)F)ccc1 + hydrogen atom, [H] | 111.8 |
| C-N | CC(C)(C)c1c[c]ccc1 + [NH]C(=O)CC(F)(F)F | 111.8 |
| C-H | [CH2]C(C)(C)c1cccc(NC(=O)CC(F)(F)F)c1 + hydrogen atom, [H] | 102.5 |
| C-H | CC(C)(C)c1cccc(NC(=O)[CH]C(F)(F)F)c1 + hydrogen atom, [H] | 99.7 |
| C-C | tert-butyl radical, C[C](C)C + O=C(CC(F)(F)F)Nc1c[c]ccc1 | 98.9 |
| N-H | CC(C)(C)c1cccc([N]C(=O)CC(F)(F)F)c1 + hydrogen atom, [H] | 96.5 |
| C-C | [CH2]C(=O)Nc1cccc(C(C)(C)C)c1 + F[C](F)F | 94.3 |
| C-C | CC(C)(C)c1cccc(N[C]=O)c1 + [CH2]C(F)(F)F | 87.4 |
| C-N | CC(C)(C)c1cccc([NH])c1 + O=[C]CC(F)(F)F | 84.8 |
| C-C | methyl radical, [CH3] + C[C](C)c1cccc(NC(=O)CC(F)(F)F)c1 | 76.1 |

CC(C)(C)c1cccc(NC(=O)CC2CC2)c1

| bond | radicals formed | bond dissociation enthalpy (kcal/mol) |
| --- | --- | --- |
| C-H | CC(C)(C)c1cc[c]c(NC(=O)CC2CC2)c1 + hydrogen atom, [H] | 113.3 |
| C-H | CC(C)(C)c1c[c]cc(NC(=O)CC2CC2)c1 + hydrogen atom, [H] | 112.4 |
| C-H | CC(C)(C)c1[c]ccc(NC(=O)CC2CC2)c1 + hydrogen atom, [H] | 112.0 |
| C-H | CC(C)(C)c1[c]c(NC(=O)CC2CC2)ccc1 + hydrogen atom, [H] | 111.7 |
| C-N | CC(C)(C)c1c[c]ccc1 + [NH]C(=O)CC1CC1 | 111.2 |
| C-H | CC(C)(C)c1cccc(NC(=O)CC2[CH]C2)c1 + hydrogen atom, [H] | 109.0 |
| C-H | CC(C)(C)c1cccc(NC(=O)C[C]2CC2)c1 + hydrogen atom, [H] | 106.2 |
| C-H | [CH2]C(C)(C)c1cccc(NC(=O)CC2CC2)c1 + hydrogen atom, [H] | 102.5 |
| C-C | tert-butyl radical, C[C](C)C + O=C(CC1CC1)Nc1c[c]ccc1 | 98.6 |
| N-H | CC(C)(C)c1cccc([N]C(=O)CC2CC2)c1 + hydrogen atom, [H] | 96.6 |
| C-C | [CH2]C(=O)Nc1cccc(C(C)(C)C)c1 + [CH]1CC1 | 95.4 |
| C-H | CC(C)(C)c1cccc(NC(=O)[CH]C2CC2)c1 + hydrogen atom, [H] | 91.0 |
| C-C | CC(C)(C)c1cccc(N[C]=O)c1 + [CH2]C1CC1 | 85.2 |
| C-N | CC(C)(C)c1cccc([NH])c1 + O=[C]CC1CC1 | 84.3 |
| C-C | methyl radical, [CH3] + C[C](C)c1cccc(NC(=O)CC2CC2)c1 | 76.1 |

CC(C)(C)c1cccc(NC(=O)CC=O)c1

| bond | radicals formed | bond dissociation enthalpy (kcal/mol) |
| --- | --- | --- |
| C-H | CC(C)(C)c1cc[c]c(NC(=O)CC=O)c1 + hydrogen atom, [H] | 113.7 |
| C-N | CC(C)(C)c1c[c]ccc1 + [NH]C(=O)CC=O | 112.8 |
| C-H | CC(C)(C)c1c[c]cc(NC(=O)CC=O)c1 + hydrogen atom, [H] | 112.5 |
| C-H | CC(C)(C)c1[c]ccc(NC(=O)CC=O)c1 + hydrogen atom, [H] | 112.0 |
| C-H | CC(C)(C)c1[c]c(NC(=O)CC=O)ccc1 + hydrogen atom, [H] | 111.6 |
| C-H | [CH2]C(C)(C)c1cccc(NC(=O)CC=O)c1 + hydrogen atom, [H] | 102.3 |
| C-C | tert-butyl radical, C[C](C)C + O=CCC(=O)Nc1c[c]ccc1 | 98.6 |
| N-H | CC(C)(C)c1cccc([N]C(=O)CC=O)c1 + hydrogen atom, [H] | 97.9 |
| C-H | CC(C)(C)c1cccc(NC(=O)C[C]=O)c1 + hydrogen atom, [H] | 90.4 |
| C-H | CC(C)(C)c1cccc(NC(=O)[CH]C=O)c1 + hydrogen atom, [H] | 89.3 |
| C-N | CC(C)(C)c1cccc([NH])c1 + O=[C]CC=O | 86.3 |
| C-C | CC(C)(C)c1cccc(N[C]=O)c1 + [CH2]C=O | 80.8 |
| C-C | [CH2]C(=O)Nc1cccc(C(C)(C)C)c1 + formyl radical, [CH]=O | 80.0 |
| C-C | methyl radical, [CH3] + C[C](C)c1cccc(NC(=O)CC=O)c1 | 76.1 |

CC(C)(C)c1cccc(NC(=O)CCN)c1

| bond | radicals formed | bond dissociation enthalpy (kcal/mol) |
| --- | --- | --- |
| C-H | CC(C)(C)c1cc[c]c(NC(=O)CCN)c1 + hydrogen atom, [H] | 113.1 |
| C-H | CC(C)(C)c1c[c]cc(NC(=O)CCN)c1 + hydrogen atom, [H] | 111.9 |
| C-H | CC(C)(C)c1[c]ccc(NC(=O)CCN)c1 + hydrogen atom, [H] | 111.9 |
| C-H | CC(C)(C)c1[c]c(NC(=O)CCN)ccc1 + hydrogen atom, [H] | 111.8 |
| C-N | CC(C)(C)c1c[c]ccc1 + [NH]C(=O)CCN | 111.8 |
| C-H | [CH2]C(C)(C)c1cccc(NC(=O)CCN)c1 + hydrogen atom, [H] | 102.3 |
| N-H | CC(C)(C)c1cccc(NC(=O)CC[NH])c1 + hydrogen atom, [H] | 100.3 |
| C-C | tert-butyl radical, C[C](C)C + NCCC(=O)Nc1c[c]ccc1 | 98.0 |
| N-H | CC(C)(C)c1cccc([N]C(=O)CCN)c1 + hydrogen atom, [H] | 97.8 |
| C-H | CC(C)(C)c1cccc(NC(=O)[CH]CN)c1 + hydrogen atom, [H] | 96.0 |
| C-H | CC(C)(C)c1cccc(NC(=O)C[CH]N)c1 + hydrogen atom, [H] | 92.2 |
| C-C | CC(C)(C)c1cccc(N[C]=O)c1 + [CH2]CN | 90.4 |
| C-N | [CH2]CC(=O)Nc1cccc(C(C)(C)C)c1 + amino radical, [NH2] | 88.8 |
| C-N | CC(C)(C)c1cccc([NH])c1 + NCC[C]=O | 85.3 |
| C-C | [CH2]C(=O)Nc1cccc(C(C)(C)C)c1 + [CH2]N | 81.3 |
| C-C | methyl radical, [CH3] + C[C](C)c1cccc(NC(=O)CCN)c1 | 76.2 |